**Calculated enthalpies of isomers (gas phase, 298.15 K, ±0.008 eV)**

C4H10N2S

isomer,relative enthalpy (eV)
CSC/N=C/CN,0.000
CSC/N=C\CN,0.187

C10H10O2

isomer,relative enthalpy (eV)
CC#C/C=C(\O)Cc1ccco1,0.000
CC#C/C=C(/O)Cc1ccco1,0.114